# Geometry, computed (isolated molecules, Å, at the energy minimum)

21
C6H11FN2S
H -2.6458 -1.0300 -1.4240
H 0.5353 -1.5992 1.4903
C 0.3407 0.9402 -0.0128
H -1.4784 -1.0345 0.5548
H 2.0384 -0.2907 2.5804
H -0.0364 0.9647 2.0998
S -1.2678 1.6471 -0.3769
H -0.7917 -2.3411 -0.4259
H 0.9766 -0.7271 -1.2002
H -0.6439 0.7551 -2.4816
C 1.8087 -0.0233 1.5520
N 1.1888 -1.1562 0.8542
H 2.7392 0.2389 1.0488
F 1.3017 1.5371 -0.8411
H 1.2124 2.1169 1.5769
C 0.4249 -0.5929 -0.2676
C -1.5147 0.5926 -1.8493
H -2.3915 0.9613 -2.3742
N -1.6671 -0.8184 -1.5551
C 0.8028 1.1212 1.4216
C -0.9321 -1.2617 -0.3701
SMILES: F[C@]12CCN[C@H]1CNCS2

35
C12H19FOS2
C 0.3482 0.5391 1.7193
C 1.5242 -2.1634 1.2800
C 1.3799 -1.1502 0.1512
H 1.2412 -1.6775 -0.7949
H -0.4722 1.2363 1.8758
C 0.2030 0.9346 -0.7293
C 1.5408 1.6548 -0.8581
H 0.3373 -0.1733 2.5404
H 0.0839 1.0998 -2.8612
H -0.0193 -0.5534 -2.2832
H -2.1667 1.6054 -2.0010
S 1.9311 1.3993 1.9076
H 2.3233 0.9559 -1.1486
O -2.6285 -0.3296 -1.4611
H 2.9147 2.8268 0.3288
H -0.9470 -1.7074 -0.5713
C -0.3433 0.4678 -2.0792
H -2.4407 0.7094 0.3289
C -2.3980 -0.3087 -0.0609
H 1.4388 2.3805 -1.6682
H -2.1585 -2.5368 1.3735
H -3.2314 -0.8695 0.3608
C 1.9098 2.4153 0.4113
H 1.8189 -1.6637 2.2018
H 2.3232 -0.6116 0.1022
H -1.3242 -1.4038 2.4241
F -0.6741 1.9600 -0.2891
H 1.2176 3.2421 0.5547
C -1.0878 -1.0333 0.2778
S 0.0666 -3.1954 1.5646
C -1.8622 0.5802 -2.2222
H -2.1224 0.3643 -3.2570
C -1.2454 -1.9519 1.4854
C 0.2043 -0.1710 0.3620
H 2.3155 -2.8711 1.0349
SMILES: F[C@]12CCOC[C@@H]3CSCC[C@]31CSCC2

18
C6H9FOS
C 0.6387 0.8236 0.1621
C -1.7386 0.3658 0.0858
H -0.5306 0.5045 -1.7592
H 2.2437 -0.4055 -0.7008
H -0.2896 -1.7310 0.3030
S 0.3540 -2.3605 -1.8650
H -2.1988 1.3375 -0.1268
H 0.9094 -1.5055 -2.7326
O -1.2977 0.3036 1.4337
C -0.4720 0.1817 -0.7236
H 0.4772 0.6948 2.3554
H -2.4729 -0.4229 -0.0632
F 1.9769 -0.9871 1.1941
C -0.0832 1.0446 1.4926
H -0.3031 2.1099 1.6096
H 1.1396 1.7204 -0.1910
C 0.2053 -1.1963 -0.5082
C 1.4418 -0.4776 0.0340
SMILES: F[C@H]1[C@H](S)[C@H]2COC[C@@H]12

37
C12H17F4NO2S
S -0.3950 -4.6801 0.5202
H 0.5330 -2.2919 -1.2778
N -0.6651 2.4831 -1.5026
C -0.7801 -1.5198 0.1474
C 0.7883 0.2858 0.0771
H 2.3914 -1.0347 -0.6587
C 0.5625 -2.1435 -0.1947
H -0.6566 -0.1695 -1.4694
H 1.0974 3.5002 -1.1414
O 1.5350 -3.3412 1.6978
C 2.6093 -2.4416 1.6392
H 2.3866 1.6673 -0.2542
C 0.9501 -3.4886 0.4208
H 0.7148 0.5790 1.1279
H 1.5862 1.1334 -1.7357
C -1.7015 0.8696 0.0954
C -1.8913 2.0428 -0.8696
F -3.8356 2.7650 0.2682
H -0.8499 3.2912 -2.0763
C 0.5419 2.6771 -0.6936
C -0.6286 -0.1020 -0.3770
F -2.8566 4.1934 -1.0166
H -1.4384 1.2335 1.0889
H 3.3212 -2.7699 0.8660
H 3.0757 -2.4400 2.6179
H 0.3177 2.9736 0.3352
C 1.4164 1.4289 -0.6972
O 2.1806 -1.1416 1.3805
H 1.6794 -3.9670 -0.2460
H -2.5649 1.7282 -1.6713
H -1.6257 -2.0577 -0.2796
F -1.9749 3.6709 0.8757
H -2.6596 0.3601 0.1987
C 1.5920 -1.0231 0.0917
H -1.1408 -3.9500 1.3583
F -0.9754 -1.4929 1.5282
C -2.6397 3.1719 -0.1736
SMILES: F[C@H]1[C@H]2C[C@@H](C(F)(F)F)NCC[C@@H]2[C@H]2OCO[C@@H](S)[C@@H]12

36
C14H19FN2
H 2.3097 -1.9079 -0.4875
H -0.3966 4.2081 0.5895
H 3.1507 -4.5755 -0.5436
H -0.9554 -3.9327 -0.1028
C -0.1366 0.6769 -1.9747
H 1.4617 1.2007 1.7662
C 2.0912 -4.7053 -0.4165
C -1.9956 2.7594 0.6321
C -0.9554 3.6323 1.3279
C 0.0143 2.7733 2.1308
H -2.6412 3.3643 -0.0083
H -0.8551 -0.0286 -2.3968
C -0.8769 1.9359 -1.5703
C 0.2883 -1.3786 -0.5751
F 0.0266 3.0053 -1.5236
H 0.7339 3.4024 2.6562
H -0.5373 2.2140 2.8937
H -2.6404 2.3236 1.4004
C 0.7414 1.8037 1.2087
H 1.7391 -6.9154 -0.2556
C -1.3980 1.6130 -0.1819
C 1.2867 -2.2649 -0.4805
H -2.1941 0.8816 -0.3659
H -0.6228 0.1623 1.2266
H 0.6124 0.8791 -2.7374
H -1.4632 4.3444 1.9800
H 1.3044 2.3772 0.4694
C 1.3701 -5.9047 -0.2711
H 1.5418 0.3133 -0.6355
H -0.7439 -1.7242 -0.5897
H -1.6599 2.2318 -2.2685
C 1.1375 -3.7050 -0.3717
N -0.0473 -4.3440 -0.2054
C 0.4721 0.0999 -0.6697
C -0.2294 0.8670 0.4890
N 0.0671 -5.6826 -0.1383
SMILES: F[C@H]1C[C@H](/C=C/c2ccn[nH]2)[C@H]2CCCC[C@H]21

36
C14H19FN2
C 0.0187 2.4348 -2.5038
C -0.6264 -1.9617 0.6186
C -0.0969 -0.0645 -0.9940
C 2.0137 -0.8432 -1.7780
H 0.8253 -0.4270 0.9120
H -1.8649 1.3903 -2.5228
H -1.1582 -2.2435 4.7962
H 1.2105 -2.7137 -1.0154
H -1.9068 0.7599 -0.1324
H -0.7073 0.7850 1.9563
H 1.7170 1.0426 -0.8907
H -0.2266 3.0161 -3.3932
C -0.9898 -1.3005 4.3087
H 2.4022 -1.9632 0.0346
C 1.5627 -1.7577 -0.6264
H 1.8593 -1.3114 -2.7516
H -0.4404 1.7142 0.1493
C 1.1957 0.4262 -1.6346
C -1.1887 -1.9897 1.8359
N -0.7065 0.2552 2.8084
H 0.5613 3.1042 -1.8298
H -1.8667 2.8362 -1.5297
H -0.6432 -0.6625 -1.7378
H -1.8827 -2.7916 2.0542
C -0.9757 1.1037 -0.5895
C -0.9650 -1.0702 2.9447
H -0.9376 -2.7324 -0.0806
C -1.2665 1.9720 -1.8159
H -0.6478 0.2014 5.9379
C -0.7268 -0.0501 4.8946
C 0.4091 -1.0216 0.0956
H 1.8651 1.6263 -3.3030
H 0.4438 0.6402 -3.6286
F 3.3761 -0.5671 -1.6960
C 0.9312 1.2632 -2.8715
N -0.5671 0.9003 3.9782
SMILES: F[C@H]1C[C@H](/C=C\c2ccn[nH]2)[C@H]2CCCC[C@@H]21